# Computed conformers (isolated molecules, atoms numbered as in the SMILES, hydrogens last, machine-learned potential, ±0.4 kJ/mol)

## CC(=O)CCN(C)C(=O)CC(F)(F)F

| conformer | shape | ΔE (kJ/mol) |
| --- | --- | --- |
| 1 | C1-C2-C4-C5 163°; C2-C4-C5-N6 -67°; C4-C5-N6-C7 114°; C5-N6-C8-O9 2°; N6-C8-C10-C11 -87° | 0.00 |
| 2 | C1-C2-C4-C5 -91°; C2-C4-C5-N6 -50°; C4-C5-N6-C7 -67°; C5-N6-C8-O9 11°; N6-C8-C10-C11 -175° | 3.78 |
| 3 | C1-C2-C4-C5 -170°; C2-C4-C5-N6 66°; C4-C5-N6-C7 -106°; C5-N6-C8-O9 0°; N6-C8-C10-C11 171° | 3.90 |
| 4 | C1-C2-C4-C5 -170°; C2-C4-C5-N6 -176°; C4-C5-N6-C7 96°; C5-N6-C8-O9 -1°; N6-C8-C10-C11 -91° | 6.71 |
| 5 | C1-C2-C4-C5 -169°; C2-C4-C5-N6 -176°; C4-C5-N6-C7 100°; C5-N6-C8-O9 2°; N6-C8-C10-C11 83° | 8.64 |

## N=C(Cc1ccc(Cl)cc1)OCF

| conformer | shape | ΔE (kJ/mol) |
| --- | --- | --- |
| 1 | N1-C2-C3-C4 2°; C2-C3-C4-C5 -81°; N1-C2-O11-C12 5°; C2-O11-C12-F13 82° | 0.00 |
| 2 | N1-C2-C3-C4 -1°; C2-C3-C4-C5 -88°; N1-C2-O11-C12 0°; C2-O11-C12-F13 -180° | 3.62 |
| 3 | N1-C2-C3-C4 113°; C2-C3-C4-C5 126°; N1-C2-O11-C12 -6°; C2-O11-C12-F13 -81° | 7.21 |
| 4 | N1-C2-C3-C4 108°; C2-C3-C4-C5 96°; N1-C2-O11-C12 -2°; C2-O11-C12-F13 178° | 9.54 |

## C=C[C@H](S/C=C/C(=O)O)B(O)O

| conformer | shape | ΔE (kJ/mol) |
| --- | --- | --- |
| 1 | C1-C2-C3-S4 -122°; C2-C3-S4-C5 53°; C3-S4-C5-C6 174°; C5-C6-C7-O8 -180°; C6-C7-O9-H19 -180° | 0.00 |
| 2 | C1-C2-C3-S4 19°; C2-C3-S4-C5 174°; C3-S4-C5-C6 -177°; C5-C6-C7-O8 1°; C6-C7-O9-H19 180° | 2.15 |
| 3 | C1-C2-C3-S4 -113°; C2-C3-S4-C5 -180°; C3-S4-C5-C6 179°; C5-C6-C7-O8 1°; C6-C7-O9-H19 -180° | 14.93 |

## N#CCOC(=O)[C@H](O)C(N)=O

| conformer | shape | ΔE (kJ/mol) |
| --- | --- | --- |
| 1 | C2-C3-O4-C5 -75°; C3-O4-C5-O6 -1°; O4-C5-C7-O8 14°; C5-C7-O8-H15 -123°; C5-C7-C9-N10 -53°; hydrogen bond O8-H···O11 1.94 Å; hydrogen bond N10-H···O6 2.21 Å | 0.00 |
| 2 | C2-C3-O4-C5 178°; C3-O4-C5-O6 0°; O4-C5-C7-O8 8°; C5-C7-O8-H15 -124°; C5-C7-C9-N10 -53°; hydrogen bond O8-H···O11 1.95 Å; hydrogen bond N10-H···O6 2.18 Å | 3.87 |
| 3 | C2-C3-O4-C5 -78°; C3-O4-C5-O6 4°; O4-C5-C7-O8 -159°; C5-C7-O8-H15 -16°; C5-C7-C9-N10 128°; hydrogen bond O8-H···O6 2.09 Å | 4.28 |
| 4 | C2-C3-O4-C5 74°; C3-O4-C5-O6 3°; O4-C5-C7-O8 -172°; C5-C7-O8-H15 -4°; C5-C7-C9-N10 109°; hydrogen bond O8-H···O6 2.02 Å | 5.65 |
| 5 | C2-C3-O4-C5 -173°; C3-O4-C5-O6 6°; O4-C5-C7-O8 -154°; C5-C7-O8-H15 -22°; C5-C7-C9-N10 133°; hydrogen bond O8-H···O6 2.13 Å | 6.78 |